# Calculated bond lengths and angles (isolated molecules, atoms numbered as in the SMILES, hydrogens last)

## C/N=C(/CCO)c1ccc([N+](=O)[O-])cc1

| bond | length (Å) |
| --- | --- |
| C1-N2 | 1.453 |
| N2=C3 | 1.275 |
| C3-C4 | 1.508 |
| C4-C5 | 1.518 |
| C5-O6 | 1.412 |
| C3-C7 | 1.495 |
| C7:C8 | 1.396 |
| C8:C9 | 1.388 |
| C9:C10 | 1.386 |
| C10-N11 | 1.469 |
| N11=O12 | 1.222 |
| N11-O13 | 1.221 |
| C10:C14 | 1.385 |
| C14:C15 | 1.388 |
| C15:C7 | 1.396 |

| angle | value (degrees) |
| --- | --- |
| C1-N2-C3 | 120.9 |
| N2-C3-C4 | 119.6 |
| N2-C3-C7 | 125.3 |
| C4-C3-C7 | 115.1 |
| C3-C4-C5 | 113.9 |
| C4-C5-O6 | 112.3 |
| C3-C7-C8 | 120.5 |
| C3-C7-C15 | 120.0 |
| C8-C7-C15 | 119.5 |
| C7-C8-C9 | 120.6 |
| C8-C9-C10 | 118.4 |
| C9-C10-N11 | 118.8 |
| C9-C10-C14 | 122.5 |
| N11-C10-C14 | 118.8 |

## C/N=C(\CCO)c1ccc([N+](=O)[O-])cc1

| bond | length (Å) |
| --- | --- |
| C1-N2 | 1.456 |
| N2=C3 | 1.278 |
| C3-C4 | 1.509 |
| C4-C5 | 1.530 |
| C5-O6 | 1.417 |
| C3-C7 | 1.494 |
| C7:C8 | 1.401 |
| C8:C9 | 1.384 |
| C9:C10 | 1.388 |
| C10-N11 | 1.468 |
| N11=O12 | 1.222 |
| N11-O13 | 1.222 |
| C10:C14 | 1.383 |
| C14:C15 | 1.390 |
| C15:C7 | 1.397 |

| angle | value (degrees) |
| --- | --- |
| C1-N2-C3 | 119.9 |
| N2-C3-C4 | 124.9 |
| N2-C3-C7 | 116.7 |
| C4-C3-C7 | 118.3 |
| C3-C4-C5 | 111.2 |
| C4-C5-O6 | 112.2 |
| C3-C7-C8 | 119.3 |
| C3-C7-C15 | 122.0 |
| C8-C7-C15 | 118.7 |
| C7-C8-C9 | 121.0 |
| C8-C9-C10 | 118.6 |
| C9-C10-N11 | 119.0 |
| C9-C10-C14 | 122.1 |
| N11-C10-C14 | 118.8 |

## c1cnc2ncc(CO[C@H]3CC[C@H]4N[C@H]4C3)cc2c1

| bond | length (Å) |
| --- | --- |
| C1:C2 | 1.413 |
| C2:N3 | 1.314 |
| N3:C4 | 1.358 |
| C4:N5 | 1.362 |
| N5:C6 | 1.311 |
| C6:C7 | 1.422 |
| C7-C8 | 1.506 |
| C8-O9 | 1.411 |
| O9-C10 | 1.425 |
| C10-C11 | 1.520 |
| C11-C12 | 1.526 |
| C12-C13 | 1.506 |
| C13-N14 | 1.469 |
| N14-C15 | 1.476 |
| C15-C16 | 1.513 |
| C7:C17 | 1.366 |
| C17:C18 | 1.414 |
| C18:C19 | 1.412 |
| C19:C1 | 1.368 |
| C18:C4 | 1.416 |
| C16-C10 | 1.519 |
| C15-C13 | 1.484 |

| angle | value (degrees) |
| --- | --- |
| C2-C1-C19 | 118.5 |
| C1-C2-N3 | 124.6 |
| C2-N3-C4 | 117.4 |
| N3-C4-N5 | 115.7 |
| N3-C4-C18 | 122.3 |
| N5-C4-C18 | 122.0 |
| C4-N5-C6 | 117.5 |
| N5-C6-C7 | 125.1 |
| C6-C7-C8 | 119.6 |
| C6-C7-C17 | 117.6 |
| C8-C7-C17 | 122.8 |
| C7-C8-O9 | 112.7 |
| C8-O9-C10 | 114.3 |
| O9-C10-C11 | 112.6 |

## c1cnc2ncc(CO[C@H]3CC[C@H]4N[C@@H]4C3)cc2c1

| bond | length (Å) |
| --- | --- |
| C1:C2 | 1.413 |
| C2:N3 | 1.314 |
| N3:C4 | 1.358 |
| C4:N5 | 1.362 |
| N5:C6 | 1.310 |
| C6:C7 | 1.422 |
| C7-C8 | 1.498 |
| C8-O9 | 1.412 |
| O9-C10 | 1.428 |
| C10-C11 | 1.553 |
| C11-C12 | 1.560 |
| C12-C13 | 1.506 |
| C13-N14 | 1.480 |
| N14-C15 | 1.478 |
| C15-C16 | 1.498 |
| C7:C17 | 1.366 |
| C17:C18 | 1.414 |
| C18:C19 | 1.412 |
| C19:C1 | 1.368 |
| C18:C4 | 1.416 |
| C16-C10 | 1.566 |
| C15-C13 | 1.466 |

| angle | value (degrees) |
| --- | --- |
| C2-C1-C19 | 118.5 |
| C1-C2-N3 | 124.6 |
| C2-N3-C4 | 117.4 |
| N3-C4-N5 | 115.6 |
| N3-C4-C18 | 122.3 |
| N5-C4-C18 | 122.0 |
| C4-N5-C6 | 117.6 |
| N5-C6-C7 | 125.0 |
| C6-C7-C8 | 119.7 |
| C6-C7-C17 | 117.7 |
| C8-C7-C17 | 122.6 |
| C7-C8-O9 | 108.5 |
| C8-O9-C10 | 113.6 |
| O9-C10-C11 | 106.1 |

## Clc1ccc(/C=C\C2CCC2)cc1

| bond | length (Å) |
| --- | --- |
| Cl1-C2 | 1.731 |
| C2:C3 | 1.388 |
| C3:C4 | 1.389 |
| C4:C5 | 1.398 |
| C5-C6 | 1.471 |
| C6=C7 | 1.341 |
| C7-C8 | 1.487 |
| C8-C9 | 1.554 |
| C9-C10 | 1.543 |
| C10-C11 | 1.543 |
| C5:C12 | 1.399 |
| C12:C13 | 1.388 |
| C13:C2 | 1.389 |
| C11-C8 | 1.549 |

| angle | value (degrees) |
| --- | --- |
| Cl1-C2-C3 | 119.5 |
| Cl1-C2-C13 | 119.5 |
| C3-C2-C13 | 120.9 |
| C2-C3-C4 | 119.3 |
| C3-C4-C5 | 121.2 |
| C4-C5-C6 | 122.4 |
| C4-C5-C12 | 118.1 |
| C6-C5-C12 | 119.4 |
| C5-C6-C7 | 126.9 |
| C6-C7-C8 | 127.6 |
| C7-C8-C9 | 119.2 |
| C7-C8-C11 | 118.1 |
| C9-C8-C11 | 87.3 |
| C8-C9-C10 | 88.3 |

## CC(C)(C)[C@H]1CCC[C@@H](Cl)O1

| bond | length (Å) |
| --- | --- |
| C1-C2 | 1.527 |
| C2-C3 | 1.528 |
| C2-C4 | 1.529 |
| C2-C5 | 1.534 |
| C5-C6 | 1.522 |
| C6-C7 | 1.526 |
| C7-C8 | 1.526 |
| C8-C9 | 1.512 |
| C9-Cl10 | 1.779 |
| C9-O11 | 1.397 |
| O11-C5 | 1.433 |

| angle | value (degrees) |
| --- | --- |
| C1-C2-C3 | 109.8 |
| C1-C2-C4 | 109.2 |
| C1-C2-C5 | 111.3 |
| C3-C2-C4 | 108.9 |
| C3-C2-C5 | 109.2 |
| C4-C2-C5 | 108.4 |
| C2-C5-C6 | 116.4 |
| C2-C5-O11 | 107.0 |
| C6-C5-O11 | 109.4 |
| C5-C6-C7 | 110.0 |
| C6-C7-C8 | 110.4 |
| C7-C8-C9 | 108.6 |
| C8-C9-Cl10 | 111.0 |
| C8-C9-O11 | 111.8 |